**Isomers, computed (isolated molecules, 298.15 K)**

C10H16F2O2 (±0.6 kcal/mol):

| isomer | relative enthalpy (kcal/mol) |
| --- | --- |
| C[C@H](CC(F)F)OC(=O)CC1CCC1 | 0.0 |
| C[C@H](CC1CCC1)OC(=O)CC(F)F | 1.1 |

C15H20N2 (±0.3 kcal/mol):

| isomer | relative enthalpy (kcal/mol) |
| --- | --- |
| C(=N\c1ccccn1)/[C@H]1CCC[C@H]2CCC[C@H]21 | 0.0 |
| C(=N/c1ccccn1)/[C@H]1CCC[C@H]2CCC[C@@H]21 | 1.6 |
| C(=N/c1ccccn1)/[C@H]1CCC[C@@H]2CCC[C@@H]21 | 4.3 |
| C(=N/c1ccccn1)/[C@H]1CCC[C@@H]2CCC[C@H]21 | 4.6 |